Conformers (computed, gas phase, atoms numbered as in the SMILES, hydrogens last, machine-learned potential, ±0.1 kcal/mol)

C#C[C@H]1C[C@H](C(C)(C)C)OC1=O

conformer	shape	ΔE (kcal/mol)
1	C4-C5-C6-C7 60°	0.00
2	C4-C5-C6-C7 -53°	0.76

C#C[C@H]1C[C@H](C(C)=O)C(=O)O1

conformer	shape	ΔE (kcal/mol)
1	C4-C5-C6-C7 168°	0.00
2	C4-C5-C6-C7 170°	0.24
3	C4-C5-C6-C7 -83°	2.49

C#C[C@H]1C[C@@H](C(C)=O)C(=O)O1

conformer	shape	ΔE (kcal/mol)
1	C4-C5-C6-C7 -170°	0.00
2	C4-C5-C6-C7 82°	1.75

C#C[C@H]1C[C@H](C(C)=O)OC1=O

conformer	shape	ΔE (kcal/mol)
1	C4-C5-C6-C7 -101°	0.00
2	C4-C5-C6-C7 -142°	0.14
3	C4-C5-C6-C7 93°	1.20
4	C4-C5-C6-C7 86°	2.62

C#C[C@H]1C[C@@H](C(C)=O)OC1=O

conformer	shape	ΔE (kcal/mol)
1	C4-C5-C6-C7 128°	0.00
2	C4-C5-C6-C7 97°	0.37
3	C4-C5-C6-C7 -83°	3.43
4	C4-C5-C6-C7 -73°	3.53

C#C[C@H]1C[C@H](C(C)C)C(=O)O1

conformer	shape	ΔE (kcal/mol)
1	C4-C5-C6-C7 -58°	0.00
2	C4-C5-C6-C7 172°	0.43
3	C4-C5-C6-C7 -68°	0.76
4	C4-C5-C6-C7 -54°	1.00
5	C4-C5-C6-C7 175°	1.48